Heats of reaction, computed (isolated molecules, 298.15 K, machine-learned potential, ±3 kJ/mol)

reaction                                                                                    type                                                 heat of reaction (kJ/mol)  Gibbs energy of reaction (kJ/mol)
NCc1ncno1 + O[N+](=O)[O-] (nitric acid) → NCc1nc([N+](=O)[O-])no1 + O (water)               nitration of the aromatic ring with nitric acid      -74                        -70
NCc1ncno1 + C (methane) → CN (methylamine) + Cc1ncno1                                       exchange of groups with methane                      13                         5
NCc1ncno1 + ClCl (chlorine) → NCc1nc(Cl)no1 + Cl (hydrogen chloride)                        chlorination of the aromatic ring                    -107                       -105
NCc1ncno1 + ClCl (chlorine) → NC(Cl)c1ncno1 + Cl (hydrogen chloride)                        chlorination of a saturated carbon                   -127                       -123
C=C(F)COC=CCN + [H][H] (hydrogen) → CC(F)COC=CCN                                            hydrogenation of the C=C bond                        -130                       -94
C=C(F)COC=CCN + C (methane) → C=COCC(=C)F + CCN (ethylamine)                                exchange of groups with methane                      16                         8
C=C(F)COC=CCN + Br (hydrogen bromide) → C=C(F)COCC(Br)CN                                    addition of hydrogen bromide to the C=C bond         -64                        -19
C=C(F)COC=CCN + C (methane) → C=CF + CCOC=CCN                                               exchange of groups with methane                      20                         12
C=C(F)COC=CCN + Cl (hydrogen chloride) → C=C(F)COCC(Cl)CN                                   addition of hydrogen chloride to the C=C bond        -56                        -10
C=C(F)COC=CCN + BrBr (bromine) → NCC=COCC(F)(Br)CBr                                         addition of bromine to the C=C bond                  -112                       -61
C=C(F)COC=CCN + O (water) → NCC=COCC(F)CO                                                   addition of water to the C=C bond                    -32                        15
C=C(F)COC=CCN + ClCl (chlorine) → C=C(F)C(Cl)OC=CCN + Cl (hydrogen chloride)                chlorination of a saturated carbon                   -120                       -117
C#CCN=CC[N+](=O)[O-] + ClCl (chlorine) → C#CC(Cl)N=CC[N+](=O)[O-] + Cl (hydrogen chloride)  chlorination of a saturated carbon                   -116                       -113
C#CCN=CC[N+](=O)[O-] + 3 [H][H] (hydrogen) → C#CCN=CCN + 2 O (water)                        reduction of the nitro group with hydrogen           -446                       -433
C#CCN=CC[N+](=O)[O-] + C (methane) → C#CCN=CC + C[N+](=O)[O-] (nitromethane)                exchange of groups with methane                      2                          -10
C#CCN=CC[N+](=O)[O-] + [H][H] (hydrogen) → C=CCN=CC[N+](=O)[O-]                             hydrogenation of the C#C bond to C=C                 -179                       -142
C#CCN=CC[N+](=O)[O-] + C (methane) → C#CC (propyne) + CN=CC[N+](=O)[O-]                     exchange of groups with methane                      -1                         -7
C#CCN=CC[N+](=O)[O-] + [H][H] (hydrogen) → C#CCNCC[N+](=O)[O-]                              hydrogenation of the C=N bond                        -108                       -69
C#CCN=CC[N+](=O)[O-] + ClCl (chlorine) → C#CCN=CC(Cl)[N+](=O)[O-] + Cl (hydrogen chloride)  chlorination of a saturated carbon                   -98                        -95
C1OOCC1C1CO1 + O (water) → OCC(O)C1COOC1                                                    opening of the epoxide with water                    -95                        -46
C1OOCC1C1CO1 + ClCl (chlorine) → ClC1OC1C1COOC1 + Cl (hydrogen chloride)                    chlorination of a saturated carbon                   -126                       -125
C1OOCC1C1CO1 + ClCl (chlorine) → ClC1OOCC1C1CO1 + Cl (hydrogen chloride)                    chlorination of a saturated carbon                   -131                       -130
CSCN(C)C(C)=O + ClCl (chlorine) → CSCN(C)C(=O)CCl + Cl (hydrogen chloride)                  chlorination of a saturated carbon                   -104                       -99
CSCN(C)C(C)=O + O (water) → CC(=O)O (acetic acid) + CNCSC                                   hydrolysis of the C(=O)-N bond                       23                         16
CSCN(C)C(C)=O + C (methane) → CC (ethane) + CSCN(C)C=O                                      exchange of groups with methane                      27                         25
CSCN(C)C(C)=O + ClCl (chlorine) → CSCN(CCl)C(C)=O + Cl (hydrogen chloride)                  chlorination of a saturated carbon                   -130                       -126
CSCN(C)C(C)=O + OO (hydrogen peroxide) → CC(=O)N(C)CS(C)=O + O (water)                      oxidation of the sulfur atom with hydrogen peroxide  -219                       -210
NCc1ccc(O)o1 + ClCl (chlorine) → NC(Cl)c1ccc(O)o1 + Cl (hydrogen chloride)                  chlorination of a saturated carbon                   -138                       -135
NCc1ccc(O)o1 + ClCl (chlorine) → NCc1oc(O)cc1Cl + Cl (hydrogen chloride)                    chlorination of the aromatic ring                    -113                       -111
NCc1ccc(O)o1 + O[N+](=O)[O-] (nitric acid) → NCc1cc([N+](=O)[O-])c(O)o1 + O (water)         nitration of the aromatic ring with nitric acid      -146                       -136
NCc1ccc(O)o1 + C (methane) → CN (methylamine) + Cc1ccc(O)o1                                 exchange of groups with methane                      16                         8
NCc1ccc(O)o1 + ClCl (chlorine) → NCc1cc(Cl)c(O)o1 + Cl (hydrogen chloride)                  chlorination of the aromatic ring                    -110                       -107
NCc1ccc(O)o1 + O[N+](=O)[O-] (nitric acid) → NCc1oc(O)cc1[N+](=O)[O-] + O (water)           nitration of the aromatic ring with nitric acid      -119                       -112